**Enthalpies of isomers (computed, isolated molecules, 298.15 K)**

C8H10O4 (±2 kJ/mol)

| isomer | relative enthalpy (kJ/mol) |
| --- | --- |
| CC(=O)OC1=CCC[C@H]1C(=O)O | 0.0 |
| C=C(C)/C(O)=C/C(=O)CC(=O)O | 29.8 |
| C=CCCC(=O)OC(=O)CC=O | 91.6 |
| CC(=O)OC1=C[C@H](OC(C)=O)C1 | 113.9 |
| C#CC[C@H](OC(C)=O)C(=O)OC | 166.0 |
| C=C[C@H](O/C=C/C=O)OC(C)=O | 166.1 |

C16H25N3 (±1.2 kJ/mol)

| isomer | relative enthalpy (kJ/mol) |
| --- | --- |
| C[C@H]1CCC[C@@H](/N=C/[C@H]2CCCCc3c[nH]nc32)C1 | 0.0 |
| C[C@H]1CCC[C@H](/N=C/[C@H]2CCCCc3c[nH]nc32)C1 | 17.7 |
| C[C@H]1CCC[C@H](/N=C\[C@H]2CCCCc3c[nH]nc32)C1 | 21.8 |
| C[C@H]1CCC[C@H](/N=C\[C@@H]2CCCCc3c[nH]nc32)C1 | 27.1 |

C7H8O5 (±0.9 kJ/mol)

| isomer | relative enthalpy (kJ/mol) |
| --- | --- |
| O=C/C(O)=C/C(=O)CCC(=O)O | 0.0 |
| O=C/C(O)=C\C(=O)CCC(=O)O | 18.1 |